Calculated vibrations (gas phase, harmonic)

N#C/C=C/[C@@H](C=O)c1ccc([N+](=O)[O-])cc1, C11H8N2O3:

Frequencies (harmonic, cm-1): 28, 40, 55, 58, 77, 111, 118, 172, 177, 224, 276, 303, 325, 395, 418, 458, 478, 510, 528, 573, 630, 658, 708, 722, 771, 781, 847, 856, 868, 874, 935, 985, 988, 1001, 1013, 1028, 1036, 1086, 1122, 1134, 1201, 1208, 1260, 1301, 1314, 1333, 1341, 1352, 1386, 1415, 1448, 1536, 1590, 1650, 1656, 1690, 1781, 2280, 2947, 3003, 3184, 3187, 3189, 3192, 3236, 3236
Zero-point energy: 107.6 kcal/mol
Entropy at 298.15 K (vibrations below 60 cm^-1 counted as 60): 514.3 J/(mol K)
Rotational constants (GHz): 0.856, 0.270, 0.235

N#C/C=C/[C@@H](C=O)c1ccco1, C9H7NO2:

Frequencies (harmonic, cm-1): 34, 57, 70, 80, 111, 157, 224, 251, 282, 376, 462, 467, 547, 610, 656, 708, 735, 759, 832, 848, 887, 898, 909, 962, 984, 1004, 1031, 1038, 1084, 1111, 1160, 1210, 1263, 1277, 1297, 1331, 1348, 1412, 1434, 1542, 1635, 1694, 1782, 2280, 2956, 3008, 3189, 3194, 3254, 3270, 3295
Zero-point energy: 87.2 kcal/mol
Entropy at 298.15 K (vibrations below 60 cm^-1 counted as 60): 446.0 J/(mol K)
Rotational constants (GHz): 1.202, 0.668, 0.486

N#C/C=C\[C@@H](C=O)c1ccco1, C9H7NO2:

Frequencies (harmonic, cm-1): 14, 42, 66, 104, 120, 172, 192, 299, 332, 378, 385, 533, 608, 615, 687, 704, 739, 755, 800, 830, 878, 885, 900, 940, 952, 990, 1027, 1042, 1101, 1122, 1181, 1214, 1238, 1266, 1293, 1301, 1400, 1418, 1430, 1545, 1639, 1677, 1784, 2274, 2952, 3052, 3200, 3217, 3260, 3271, 3295
Zero-point energy: 87.4 kcal/mol
Entropy at 298.15 K (vibrations below 60 cm^-1 counted as 60): 440.9 J/(mol K)
Rotational constants (GHz): 1.291, 0.700, 0.531

N#C/C=C/[C@@H](S)C=O, C5H5NOS:

Frequencies (harmonic, cm-1): 63, 84, 112, 119, 252, 252, 266, 318, 371, 484, 542, 663, 734, 849, 890, 925, 984, 1001, 1057, 1160, 1220, 1253, 1326, 1360, 1408, 1691, 1776, 2280, 2693, 2970, 3075, 3187, 3196
Zero-point energy: 55.1 kcal/mol
Entropy at 298.15 K (vibrations below 60 cm^-1 counted as 60): 396.5 J/(mol K)
Rotational constants (GHz): 2.784, 0.877, 0.714

N#C/C=C\[C@@H](S)C=O, C5H5NOS:

Frequencies (harmonic, cm-1): 31, 82, 116, 168, 239, 267, 288, 345, 373, 542, 607, 703, 735, 787, 896, 902, 956, 988, 1053, 1130, 1228, 1242, 1310, 1402, 1429, 1675, 1773, 2274, 2692, 2976, 3079, 3197, 3217
Zero-point energy: 55.3 kcal/mol
Entropy at 298.15 K (vibrations below 60 cm^-1 counted as 60): 390.8 J/(mol K)
Rotational constants (GHz): 2.379, 1.116, 0.903

N#CC[C@@H](C=O)/C=C\Br, C6H6BrNO:

Frequencies (harmonic, cm-1): 26, 64, 89, 109, 148, 228, 251, 335, 365, 465, 481, 585, 654, 695, 722, 843, 889, 942, 967, 1038, 1074, 1132, 1191, 1254, 1271, 1308, 1354, 1377, 1411, 1473, 1664, 1776, 2300, 2964, 3045, 3077, 3127, 3157, 3234
Zero-point energy: 67.3 kcal/mol
Entropy at 298.15 K (vibrations below 60 cm^-1 counted as 60): 421.7 J/(mol K)
Rotational constants (GHz): 1.462, 0.637, 0.487